Calculated enthalpies of isomers of C9H16Si (gas phase, 298.15 K, ±0.5 kcal/mol)

isomer,relative enthalpy (kcal/mol)
C[Si](C)(C)C1C=CCC=C1,0.0
C=C/C=C/C=C/[Si](C)(C)C,14.7
C=CCCC#C[Si](C)(C)C,25.0
CC#C/C=C\C[Si](C)(C)C,25.5
C=CC=C=CC[Si](C)(C)C,29.4
C=CCC=C=C[Si](C)(C)C,30.4
C#CCC/C=C/[Si](C)(C)C,34.4
C=CC[C@H]1C=CCC[C@@H]1[SiH3],35.5
CC#C[C@@H]1CC[C@@H]([SiH3])CC1,42.7
C=C(C)[C@H]1C=C1[Si](C)(C)C,43.2
C#CC[C@@H]1CC[C@@H]([SiH3])CC1,45.9
C[Si](C)(C)[C@H]1C=C1C1CC1,58.2